Reaction enthalpies from bond strengths (calculated, gas phase, 298.15 K, bond dissociation enthalpies in kJ/mol, ±2 kJ/mol):

CC(=O)OC(N)C(=O)NCN(C)C + hydrogen chloride (Cl) -> acetyl chloride (CC(=O)Cl) + CN(C)CNC(=O)C(N)O; broken C-O in CC(=O)OC(N)C(=O)NCN(C)C 412, Cl-H in hydrogen chloride (Cl) 431; formed C-Cl in acetyl chloride (CC(=O)Cl) 352, O-H in CN(C)CNC(=O)C(N)O 453; ΔH 843 - 805 = 38 kJ/mol